Computed bonds broken and formed (gas phase, 298.15 K, bond dissociation enthalpies in kJ/mol, from a machine-learned potential, ±2 kJ/mol):

C=CC(CF)CC(C=C)C(=O)O + CCl (chloromethane) -> C=CC(C)CC(C=C)C(=O)O + FCCl; broken C-C in C=CC(CF)CC(C=C)C(=O)O 321.4, C-Cl in CCl (chloromethane) 349.7; formed C-C in C=CC(C)CC(C=C)C(=O)O 314.8, C-Cl in FCCl 355.1; ΔH 671.1 - 669.9 = 1.2 kJ/mol

C=CC(CF)CC(C=C)COC + N (ammonia) -> C=CC(CN)CC(C=C)CF + CO (methanol); broken C-O in C=CC(CF)CC(C=C)COC 357.9, N-H in N (ammonia) 448.6; formed C-N in C=CC(CN)CC(C=C)CF 361.3, O-H in CO (methanol) 438.1; ΔH 806.5 - 799.4 = 7.1 kJ/mol

C=CC(CF)CC(C=C)[N+](=O)[O-] + Cl (hydrogen chloride) -> FCCl + C=CCCC(C=C)[N+](=O)[O-]; broken C-C in C=CC(CF)CC(C=C)[N+](=O)[O-] 326.6, Cl-H in Cl (hydrogen chloride) 431.1; formed C-Cl in FCCl 355.1, C-H in C=CCCC(C=C)[N+](=O)[O-] 362.4; ΔH 757.7 - 717.5 = 40.2 kJ/mol